Computed positions (nm), molecules relaxed and distorted. Atoms in the order of the SMILES, hydrogens last

**CC#C[C@@H]1CC[C@@H]([S@@](C)=O)C1=O**

81.4 kJ/mol higher:
atom x y z
C1 0.2260 0.2012 0.3176
C2 0.1799 0.1592 0.1872
C3 0.1419 0.1125 0.0796
C4 0.1022 0.0803 -0.0512
C5 -0.0306 0.1450 -0.0946
C6 -0.1366 0.0681 -0.0197
C7 -0.0912 -0.0753 -0.0382
S8 -0.1510 -0.1489 -0.1882
C9 -0.1160 -0.3107 -0.1592
O10 -0.2950 -0.1279 -0.2012
C11 0.0608 -0.0714 -0.0481
O12 0.1362 -0.1666 -0.0517
H13 0.2745 0.1149 0.3716
H14 0.2906 0.2859 0.3194
H15 0.1353 0.2296 0.3831
H16 0.1869 0.0961 -0.1273
H17 -0.0255 0.2566 -0.0733
H18 -0.0371 0.1430 -0.2063
H19 -0.2281 0.0868 -0.0639
H20 -0.1406 0.0921 0.0862
H21 -0.1209 -0.1446 0.0403
H22 -0.0130 -0.3241 -0.1343
H23 -0.1422 -0.3693 -0.2480
H24 -0.1805 -0.3415 -0.0758

Relaxed:
atom x y z
C1 0.2220 0.1963 0.3223
C2 0.1799 0.1563 0.1884
C3 0.1470 0.1238 0.0769
C4 0.1025 0.0818 -0.0559
C5 -0.0286 0.1504 -0.0970
C6 -0.1365 0.0693 -0.0243
C7 -0.0892 -0.0750 -0.0377
S8 -0.1520 -0.1432 -0.1967
C9 -0.1192 -0.3148 -0.1570
O10 -0.2989 -0.1250 -0.1945
C11 0.0627 -0.0664 -0.0476
O12 0.1384 -0.1599 -0.0523
H13 0.2740 0.1146 0.3721
H14 0.2893 0.2816 0.3174
H15 0.1361 0.2241 0.3830
H16 0.1833 0.0935 -0.1281
H17 -0.0300 0.2558 -0.0707
H18 -0.0415 0.1415 -0.2049
H19 -0.2363 0.0829 -0.0655
H20 -0.1388 0.0964 0.0812
H21 -0.1220 -0.1426 0.0411
H22 -0.0138 -0.3260 -0.1325
H23 -0.1453 -0.3733 -0.2448
H24 -0.1828 -0.3422 -0.0730

**CC(=O)/C=N\C(=O)CC(F)(F)F**

Relaxed:
atom x y z
C1 -0.0600 -0.1316 0.2914
C2 -0.0152 -0.0607 0.1673
O3 0.0454 0.0441 0.1674
C4 -0.0504 -0.1263 0.0354
N5 0.0049 -0.0972 -0.0745
C6 0.1122 -0.0069 -0.0860
O7 0.2261 -0.0428 -0.0716
C8 0.0762 0.1328 -0.1324
C9 -0.0257 0.1403 -0.2431
F10 0.0070 0.0627 -0.3467
F11 -0.1480 0.1042 -0.2027
F12 -0.0350 0.2658 -0.2886
H13 -0.0163 -0.2315 0.2940
H14 -0.1684 -0.1438 0.2899
H15 -0.0300 -0.0755 0.3792
H16 -0.1281 -0.2023 0.0356
H17 0.1678 0.1799 -0.1671
H18 0.0375 0.1887 -0.0472

682.5 kJ/mol higher:
atom x y z
C1 -0.0816 -0.1425 0.2926
C2 -0.0262 -0.0587 0.1676
O3 0.0491 0.0261 0.1682
C4 -0.0593 -0.1417 0.0351
N5 -0.0070 -0.0948 -0.0728
C6 0.1160 -0.0075 -0.0984
O7 0.2214 -0.0419 -0.0733
C8 0.0774 0.1131 -0.1367
C9 -0.0372 0.1324 -0.2350
F10 0.0046 0.0600 -0.3444
F11 -0.1427 0.0991 -0.2185
F12 -0.0265 0.2404 -0.2699
H13 -0.0005 -0.2410 0.2988
H14 -0.1800 -0.1331 0.2860
H15 -0.0278 -0.0679 0.3727
H16 -0.1426 -0.2024 0.0403
H17 0.1747 0.1558 -0.1671
H18 0.0280 0.1871 -0.0547

**NCC(=O)OC(=O)CC(N)=O**

Relaxed:
atom x y z
N1 0.1701 0.1648 -0.2915
C2 0.0835 0.1469 -0.1778
C3 0.1527 0.1111 -0.0488
O4 0.2691 0.1035 -0.0282
O5 0.0607 0.0944 0.0587
C6 0.0080 -0.0292 0.0698
O7 0.0331 -0.1174 -0.0086
C8 -0.0795 -0.0399 0.1913
C9 -0.2012 -0.1314 0.1824
N10 -0.1867 -0.2435 0.1084
O11 -0.3013 -0.1041 0.2453
H12 0.2403 0.2347 -0.2715
H13 0.2199 0.0791 -0.3111
H14 0.0263 0.2380 -0.1586
H15 0.0104 0.0684 -0.1979
H16 -0.0159 -0.0782 0.2716
H17 -0.1140 0.0584 0.2217
H18 -0.2673 -0.3024 0.0982
H19 -0.1081 -0.2531 0.0464

190.3 kJ/mol higher:
atom x y z
N1 0.1701 0.1648 -0.2915
C2 0.0835 0.1469 -0.1778
C3 0.1294 0.1125 -0.0530
O4 0.2691 0.1035 -0.0282
O5 0.0607 0.0944 0.0587
C6 0.0080 -0.0292 0.0698
O7 0.0331 -0.1174 -0.0086
C8 -0.0795 -0.0399 0.1913
C9 -0.2012 -0.1314 0.1824
N10 -0.1867 -0.2435 0.1084
O11 -0.3013 -0.1041 0.2453
H12 0.2403 0.2347 -0.2715
H13 0.2199 0.0791 -0.3111
H14 0.0263 0.2380 -0.1586
H15 0.0104 0.0684 -0.1979
H16 -0.0159 -0.0782 0.2716
H17 -0.1140 0.0584 0.2217
H18 -0.2673 -0.3024 0.0982
H19 -0.1081 -0.2531 0.0464

**O=C(O)C[C@H]1C=C[C@H](Cl)C=C1**

115.2 kJ/mol higher:
atom x y z
O1 0.0659 0.2981 -0.0056
C2 -0.0174 0.2536 0.0774
O3 -0.0637 0.3145 0.1812
C4 -0.0922 0.1194 0.0489
C5 -0.0138 0.0406 -0.0563
C6 0.1214 -0.0070 -0.0133
C7 0.1489 -0.1358 0.0020
C8 0.0569 -0.2493 -0.0263
Cl9 0.1305 -0.3498 -0.1549
C10 -0.0714 -0.2076 -0.0760
C11 -0.1120 -0.0787 -0.0862
H12 -0.0063 0.4029 0.1873
H13 -0.1932 0.1465 0.0270
H14 -0.0836 0.0694 0.1548
H15 -0.0103 0.1040 -0.1467
H16 0.1954 0.0726 0.0114
H17 0.2578 -0.1628 0.0264
H18 0.0564 -0.3181 0.0560
H19 -0.1463 -0.2862 -0.0949
H20 -0.2024 -0.0520 -0.1180

Relaxed:
atom x y z
O1 0.0683 0.3035 -0.0008
C2 -0.0143 0.2568 0.0732
O3 -0.0567 0.3202 0.1842
C4 -0.0846 0.1251 0.0550
C5 -0.0214 0.0377 -0.0538
C6 0.1159 -0.0069 -0.0141
C7 0.1520 -0.1347 -0.0019
C8 0.0594 -0.2480 -0.0292
Cl9 0.1316 -0.3525 -0.1596
C10 -0.0767 -0.2056 -0.0722
C11 -0.1120 -0.0777 -0.0840
H12 -0.0091 0.4042 0.1875
H13 -0.1885 0.1481 0.0299
H14 -0.0868 0.0728 0.1507
H15 -0.0125 0.1001 -0.1433
H16 0.1881 0.0711 0.0059
H17 0.2528 -0.1606 0.0274
H18 0.0541 -0.3157 0.0560
H19 -0.1469 -0.2845 -0.0953
H20 -0.2128 -0.0535 -0.1158